**Computed electron affinities of radicals (gas phase, 298.15 K, ±0.5 kcal/mol)**

radical: anion, electron affinity (kcal/mol)
- C=CS[C](C#N)C=C: C=CS[C-](C#N)C=C, 48.7
- C=CS[C](C=C)C(=O)O: C=CS[C-](C=C)C(=O)O, 51.3
- C=CS[C](C=C)C=O: C=CS[C-](C=C)C=O, 54.0